**Reaction thermochemistry (calculated, gas phase, 298.15 K, ±0.6 kcal/mol)**

| reaction | type | ΔH (kcal/mol) | Gibbs energy of reaction (kcal/mol) |
| --- | --- | --- | --- |
| ON=Cn1cccc1 + hydrogen, [H][H] → ONCn1cccc1 | hydrogenation of the C=N bond | -14.1 | -5.5 |
| ON=Cn1cccc1 + chlorine, ClCl → ON=Cn1cccc1Cl + hydrogen chloride, Cl | chlorination of the aromatic ring | -25.3 | -24.5 |
| ON=Cn1cccc1 + nitric acid, O[N+](=O)[O-] → O=[N+]([O-])c1ccn(C=NO)c1 + water, O | nitration of the aromatic ring with nitric acid | -29.6 | -28.2 |
| ON=Cn1cccc1 + nitric acid, O[N+](=O)[O-] → O=[N+]([O-])c1cccn1C=NO + water, O | nitration of the aromatic ring with nitric acid | -25.8 | -24.5 |
| ON=Cn1ccnn1 + chlorine, ClCl → ON=Cn1nncc1Cl + hydrogen chloride, Cl | chlorination of the aromatic ring | -21.2 | -21.2 |
| ON=Cn1ccnn1 + nitric acid, O[N+](=O)[O-] → O=[N+]([O-])c1cn(C=NO)nn1 + water, O | nitration of the aromatic ring with nitric acid | -23.0 | -21.7 |
| ON=Cn1ccnn1 + chlorine, ClCl → ON=Cn1cc(Cl)nn1 + hydrogen chloride, Cl | chlorination of the aromatic ring | -25.5 | -25.1 |
| ON=Cn1ccnn1 + nitric acid, O[N+](=O)[O-] → O=[N+]([O-])c1cnnn1C=NO + water, O | nitration of the aromatic ring with nitric acid | -15.1 | -14.1 |
| ON=Cn1cncn1 + chlorine, ClCl → ON=Cn1cnc(Cl)n1 + hydrogen chloride, Cl | chlorination of the aromatic ring | -26.4 | -25.8 |
| ON=Cn1cncn1 + hydrogen, [H][H] → ONCn1cncn1 | hydrogenation of the C=N bond | -17.0 | -8.8 |
| ON=Cn1cncn1 + nitric acid, O[N+](=O)[O-] → O=[N+]([O-])c1ncn(C=NO)n1 + water, O | nitration of the aromatic ring with nitric acid | -20.6 | -19.4 |
| ON=Cn1cncn1 + chlorine, ClCl → ON=Cn1ncnc1Cl + hydrogen chloride, Cl | chlorination of the aromatic ring | -22.6 | -21.9 |
| ON=Cn1cnnc1O + chlorine, ClCl → ON=Cn1c(O)nnc1Cl + hydrogen chloride, Cl | chlorination of the aromatic ring | -24.2 | -23.6 |
| ON=Cn1cnnc1O + hydrogen, [H][H] → ONCn1cnnc1O | hydrogenation of the C=N bond | -16.5 | -8.1 |
| ON=Cn1cnnc1O + nitric acid, O[N+](=O)[O-] → O=[N+]([O-])c1nnc(O)n1C=NO + water, O | nitration of the aromatic ring with nitric acid | -18.8 | -17.3 |
| ON=Cn1nccn1 + chlorine, ClCl → ON=Cn1ncc(Cl)n1 + hydrogen chloride, Cl | chlorination of the aromatic ring | -24.9 | -24.5 |
| ON=Cn1nccn1 + hydrogen, [H][H] → ONCn1nccn1 | hydrogenation of the C=N bond | -18.9 | -11.1 |
| ON=Cn1nccn1 + nitric acid, O[N+](=O)[O-] → O=[N+]([O-])c1cnn(C=NO)n1 + water, O | nitration of the aromatic ring with nitric acid | -21.4 | -20.9 |
| ON=Cn1ncnn1 + chlorine, ClCl → ON=Cn1nnc(Cl)n1 + hydrogen chloride, Cl | chlorination of the aromatic ring | -24.7 | -24.2 |
| ON=Cn1ncnn1 + hydrogen, [H][H] → ONCn1ncnn1 | hydrogenation of the C=N bond | -21.1 | -12.7 |
| ON=Cn1ncnn1 + nitric acid, O[N+](=O)[O-] → O=[N+]([O-])c1nnn(C=NO)n1 + water, O | nitration of the aromatic ring with nitric acid | -17.1 | -15.9 |
| ON=Cn1nnnc1F + hydrogen, [H][H] → ONCn1nnnc1F | hydrogenation of the C=N bond | -21.2 | -12.4 |